# Heats of reaction (calculated, isolated molecules, 298.15 K, ±0.3 kcal/mol)

reaction,type,reaction enthalpy (kcal/mol),ΔG (kcal/mol)
C#C + [H][H] ⇌ C=C,hydrogenation of the C#C bond to C=C,-42.0,-34.0
C#CB(O)O + [H][H] ⇌ C=CB(O)O,hydrogenation of the C#C bond to C=C,-35.4,-26.7
C#CBr + [H][H] ⇌ C=CBr,hydrogenation of the C#C bond to C=C,-49.2,-41.5
C#CBr + Cl ⇌ C#CCl + Br,exchange of bromine for chlorine,1.5,1.5